Conformers (computed, isolated molecules, atoms numbered as in the SMILES, hydrogens last, machine-learned potential, ±0.4 kJ/mol)

**COc1ccc(C[C@@H](O)OC(C)=O)cc1**

conformer: shape | relative energy (kJ/mol)
1: C1-O2-C3-C4 0°; C5-C6-C7-C8 91°; C6-C7-C8-O9 176°; C7-C8-O9-H24 -173°; C7-C8-O10-C11 175°; hydrogen bond O9-H···O13 2.15 Å | 0.00
2: C1-O2-C3-C4 -179°; C5-C6-C7-C8 99°; C6-C7-C8-O9 71°; C7-C8-O9-H24 -171°; C7-C8-O10-C11 176°; hydrogen bond O9-H···O13 2.15 Å | 0.87
3: C1-O2-C3-C4 180°; C5-C6-C7-C8 97°; C6-C7-C8-O9 -177°; C7-C8-O9-H24 59°; C7-C8-O10-C11 -69°; hydrogen bond O9-H···O13 2.10 Å | 8.43
4: C1-O2-C3-C4 1°; C5-C6-C7-C8 16°; C6-C7-C8-O9 168°; C7-C8-O9-H24 -173°; C7-C8-O10-C11 177°; hydrogen bond O9-H···O13 2.14 Å | 8.84
5: C1-O2-C3-C4 -1°; C5-C6-C7-C8 -90°; C6-C7-C8-O9 -57°; C7-C8-O9-H24 50°; C7-C8-O10-C11 81° | 9.90

**C=CC[SiH2]OCB(O)O**

1: C1-C2-C3-Si4 -101°; C2-C3-Si4-O5 -173°; C3-Si4-O5-C6 177°; Si4-O5-C6-B7 179°; O5-C6-B7-O8 -179°; hydrogen bond O9-H···O5 2.14 Å | 0.00
2: C1-C2-C3-Si4 100°; C2-C3-Si4-O5 171°; C3-Si4-O5-C6 64°; Si4-O5-C6-B7 174°; O5-C6-B7-O8 -1°; hydrogen bond O8-H···O5 2.14 Å | 0.49
3: C1-C2-C3-Si4 109°; C2-C3-Si4-O5 57°; C3-Si4-O5-C6 -178°; Si4-O5-C6-B7 172°; O5-C6-B7-O8 0°; hydrogen bond O8-H···O5 2.14 Å | 0.55

**C=C/C=C(/C(=O)C1CCC1)C1CC1**

1: C1-C2-C3-C4 -180°; C3-C4-C5-O6 -170°; C4-C5-C7-C8 69°; C3-C4-C11-C12 -50° | 0.00
2: C1-C2-C3-C4 -180°; C3-C4-C5-O6 169°; C4-C5-C7-C8 -177°; C3-C4-C11-C12 120° | 0.07
3: C1-C2-C3-C4 -180°; C3-C4-C5-O6 16°; C4-C5-C7-C8 166°; C3-C4-C11-C12 -121° | 1.17
4: C1-C2-C3-C4 179°; C3-C4-C5-O6 -20°; C4-C5-C7-C8 107°; C3-C4-C11-C12 123° | 1.78

**C=CO[C@@H](C=C)/C=C/CCl**

1: C1-C2-O3-C4 0°; C2-O3-C4-C5 162°; O3-C4-C5-C6 2°; O3-C4-C7-C8 131°; C7-C8-C9-Cl10 -119° | 0.00
2: C1-C2-O3-C4 -7°; C2-O3-C4-C5 82°; O3-C4-C5-C6 7°; O3-C4-C7-C8 129°; C7-C8-C9-Cl10 120° | 1.62
3: C1-C2-O3-C4 -1°; C2-O3-C4-C5 77°; O3-C4-C5-C6 -134°; O3-C4-C7-C8 124°; C7-C8-C9-Cl10 -118° | 1.99
4: C1-C2-O3-C4 0°; C2-O3-C4-C5 162°; O3-C4-C5-C6 -126°; O3-C4-C7-C8 130°; C7-C8-C9-Cl10 -118° | 2.02
5: C1-C2-O3-C4 -7°; C2-O3-C4-C5 81°; O3-C4-C5-C6 8°; O3-C4-C7-C8 -119°; C7-C8-C9-Cl10 117° | 2.50